Calculated positions (pm) and forces (nN, ±0.014), one bond to hydrogen stretched or pressed. Atoms in the order of the SMILES, hydrogens last

molecule	bond	relaxed length (pm)	length (pm)	force on H, away from its neighbour (nN)	energy above the relaxed shape (zJ)
CC/C(N)=N\C	C2–H10	108.8	141.5	-7.208	159
COC(=O)N(C(=O)O)C(C)(C)C	O8–H16	98.1	90.2	7.059	25
C=CCC[C@@H](O)[C@@H](O)c1ccc(C#N)cc1	C10–H28	108.1	129.8	-6.642	88
C=C(C)c1ccnc(OC)n1	C3–H16	109.0	130.8	-6.238	83
C=CCN(C(=O)O)c1ccc(C(F)(F)F)cc1	C1–H18	107.9	118.7	-4.507	27
CS/C(C[S@@](C)=O)=N/O	C1–H12	108.6	119.5	-4.329	26
N#C/C=C/c1ccc(C(F)(F)F)cc1	C3–H15	108.1	129.8	-6.755	90

CC/C(N)=N\C:

Positions:
C1 168.2 -68.7 20.6
C2 29.6 -85.2 -41.9
C3 -75.6 -13.3 38.6
N4 -121.7 -84.6 148.3
N5 -117.1 105.9 21.4
C6 -59.4 183.9 -86.8
H7 169.0 -107.9 122.1
H8 243.4 -121.7 -37.6
H9 196.4 36.4 25.1
H10 29.4 -35.7 -174.5
H11 4.5 -191.3 -47.3
H12 -131.2 -183.8 135.7
H13 -200.9 -41.2 192.9
H14 -87.8 144.6 -184.8
H15 -96.9 285.6 -80.1
H16 49.7 188.2 -82.6

Forces:
C1 -0.045 0.226 -0.544
C2 0.163 2.009 -5.283
C3 0.061 0.231 -0.536
N4 0.076 -0.114 0.002
N5 0.011 0.115 -0.058
C6 0.001 0.082 0.091
H7 -0.121 -0.031 0.026
H8 -0.003 0.000 0.021
H9 0.001 -0.029 0.021
H10 -0.027 -2.649 6.705
H11 -0.010 0.136 -0.436
H12 -0.024 -0.024 -0.010
H13 0.003 0.014 -0.027
H14 -0.015 0.008 0.013
H15 -0.037 0.025 0.039
H16 -0.035 -0.002 -0.025

COC(=O)N(C(=O)O)C(C)(C)C:

Positions:
C1 -264.7 32.3 -185.5
O2 -146.1 -4.1 -113.2
C3 -145.1 34.5 13.7
O4 -242.2 87.2 65.9
N5 -27.0 5.8 79.2
C6 -35.6 -29.8 217.6
O7 43.9 -103.8 268.3
O8 -135.9 23.5 285.5
C9 104.3 -15.1 7.5
C10 218.7 27.8 100.0
C11 112.6 77.2 -114.7
C12 119.6 -161.0 -33.4
H13 -351.4 -16.9 -142.5
H14 -247.5 -1.6 -287.0
H15 -278.9 140.0 -182.6
H16 -189.2 68.7 228.5
H17 200.5 127.9 139.3
H18 309.9 31.2 40.7
H19 233.5 -40.3 182.8
H20 81.8 178.6 -88.9
H21 53.8 42.4 -198.6
H22 216.8 81.3 -146.0
H23 117.3 -225.1 54.4
H24 40.2 -190.3 -101.8
H25 215.3 -174.5 -84.0

Forces:
C1 -0.013 -0.016 -0.014
O2 0.055 -0.075 -0.121
C3 -0.494 0.266 0.106
O4 0.289 -0.169 -0.122
N5 0.046 -0.022 0.233
C6 0.411 -0.246 -0.199
O7 -0.124 0.090 0.011
O8 4.100 -3.512 4.260
C9 0.024 -0.014 0.029
C10 0.002 0.001 0.007
C11 0.040 0.021 -0.030
C12 0.068 -0.028 -0.008
H13 0.019 0.010 -0.002
H14 0.009 -0.001 0.028
H15 0.002 -0.001 0.009
H16 -4.329 3.682 -4.201
H17 0.000 0.000 -0.012
H18 0.008 -0.010 0.005
H19 -0.009 0.013 -0.006
H20 -0.004 0.001 0.000
H21 -0.012 0.003 0.005
H22 -0.027 -0.006 0.018
H23 -0.002 0.002 -0.002
H24 -0.015 0.001 -0.010
H25 -0.041 0.007 0.019

C=CCC[C@@H](O)[C@@H](O)c1ccc(C#N)cc1:

Positions:
C1 -252.8 109.8 -365.6
C2 -186.5 178.9 -272.5
C3 -184.8 145.2 -126.5
C4 -45.8 111.3 -71.7
C5 10.3 -19.7 -125.1
O6 46.5 -11.4 -262.6
C7 140.3 -62.5 -56.4
O8 241.1 33.6 -79.0
C9 122.4 -82.9 91.5
C10 49.7 -193.0 136.8
C11 27.7 -212.4 272.3
C12 79.6 -121.0 364.3
C13 56.8 -140.1 504.5
N14 37.8 -155.3 617.8
C15 153.6 -11.3 319.8
C16 174.6 7.3 183.8
H17 -251.0 139.0 -469.5
H18 -311.7 22.9 -339.2
H19 -128.6 265.6 -302.7
H20 -253.0 62.0 -107.6
H21 -223.0 231.1 -70.9
H22 -52.5 104.0 36.9
H23 24.8 191.6 -94.1
H24 -63.6 -99.3 -110.7
H25 -27.8 25.0 -311.7
H26 169.2 -158.1 -101.6
H27 239.0 51.7 -173.5
H28 2.8 -278.9 51.5
H29 -28.5 -297.6 307.5
H30 193.8 58.4 391.7
H31 232.1 91.5 148.3

Forces:
C1 0.038 0.032 0.064
C2 -0.030 -0.033 -0.026
C3 0.015 -0.013 -0.011
C4 0.020 0.026 -0.014
C5 -0.007 0.025 -0.012
O6 0.046 -0.009 0.016
C7 0.014 -0.001 -0.068
O8 0.013 0.020 0.052
C9 -0.098 -0.229 -0.390
C10 -2.126 -3.911 -3.816
C11 -0.192 -0.298 -0.162
C12 0.051 0.080 -0.141
C13 -0.014 -0.020 0.064
N14 0.011 0.003 -0.045
C15 -0.035 -0.040 0.025
C16 -0.029 -0.032 0.107
H17 -0.001 0.007 -0.035
H18 -0.009 -0.003 0.001
H19 -0.001 -0.007 0.005
H20 0.007 0.021 -0.004
H21 -0.014 -0.004 0.007
H22 -0.016 -0.010 0.018
H23 -0.013 -0.012 0.000
H24 -0.008 -0.013 0.020
H25 -0.026 0.007 -0.018
H26 -0.014 -0.003 0.039
H27 -0.014 0.003 -0.031
H28 2.408 4.399 4.355
H29 0.007 0.009 0.012
H30 0.022 0.023 0.014
H31 -0.004 -0.014 -0.027

C=C(C)c1ccnc(OC)n1:

Positions:
C1 -58.1 135.2 -184.5
C2 23.4 148.7 -79.2
C3 104.9 272.8 -57.2
C4 35.4 39.5 19.8
C5 118.7 49.3 130.4
C6 121.8 -59.6 217.3
N7 50.1 -169.4 198.8
C8 -26.5 -168.1 89.1
O9 -97.6 -279.9 72.7
C10 -182.0 -285.4 -41.9
N11 -38.1 -71.5 -0.4
H12 -115.6 44.9 -198.2
H13 -67.5 214.4 -257.4
H14 87.0 344.2 -137.2
H15 79.3 320.5 37.5
H16 232.8 245.6 -54.2
H17 178.8 136.6 149.6
H18 184.7 -58.0 305.3
H19 -123.8 -275.5 -133.3
H20 -256.6 -206.3 -38.8
H21 -229.6 -382.7 -37.4

Forces:
C1 0.070 0.106 0.003
C2 0.361 -0.049 0.038
C3 5.026 -1.246 0.073
C4 -0.017 -0.023 0.055
C5 0.018 -0.032 0.055
C6 -0.071 0.002 -0.074
N7 0.049 0.007 0.044
C8 -0.013 0.051 -0.060
O9 -0.010 -0.040 0.021
C10 0.012 0.000 -0.041
N11 0.010 0.017 0.009
H12 -0.034 0.003 0.019
H13 0.011 -0.007 -0.019
H14 0.309 -0.052 -0.026
H15 0.362 -0.090 0.016
H16 -6.090 1.343 -0.148
H17 -0.001 0.011 -0.019
H18 0.021 -0.001 0.027
H19 -0.019 -0.010 0.027
H20 -0.001 0.004 -0.001
H21 0.006 0.008 0.001

C=CCN(C(=O)O)c1ccc(C(F)(F)F)cc1:

Positions:
C1 -26.6 326.0 -3.6
C2 14.7 289.1 -124.5
C3 91.7 164.0 -155.4
N4 124.1 81.7 -39.3
C5 230.5 114.2 40.4
O6 260.2 61.9 145.2
O7 302.4 215.6 -13.0
C8 37.0 -24.5 -3.8
C9 85.7 -140.9 56.7
C10 -1.0 -244.6 86.2
C11 -136.5 -234.3 55.5
C12 -227.0 -349.1 87.9
F13 -355.4 -320.9 64.2
F14 -217.2 -384.9 216.6
F15 -196.6 -458.1 15.7
C16 -184.9 -119.6 -5.2
C17 -98.5 -14.8 -34.5
H18 -86.8 427.1 12.3
H19 -6.9 265.3 83.9
H20 -6.6 351.8 -210.4
H21 34.8 101.4 -224.2
H22 184.4 190.2 -206.0
H23 373.1 231.5 50.5
H24 190.3 -149.3 81.0
H25 36.9 -334.3 133.0
H26 -289.9 -110.8 -28.8
H27 -137.8 75.5 -78.9

Forces:
C1 -2.100 3.526 0.495
C2 -0.155 0.244 0.000
C3 0.065 -0.019 0.013
N4 -0.047 -0.023 -0.007
C5 0.036 -0.029 0.056
O6 -0.010 0.021 -0.042
O7 0.004 0.011 -0.005
C8 0.035 0.007 0.007
C9 0.039 0.012 0.000
C10 -0.030 0.003 -0.007
C11 0.000 -0.041 0.026
C12 0.001 0.054 -0.012
F13 0.021 -0.015 0.006
F14 -0.007 -0.013 0.006
F15 0.001 -0.016 -0.008
C16 -0.031 0.036 -0.029
C17 -0.021 0.024 0.005
H18 2.287 -3.837 -0.599
H19 -0.076 0.133 0.050
H20 0.026 -0.033 0.024
H21 -0.011 -0.005 -0.011
H22 -0.025 0.003 0.010
H23 -0.006 -0.007 0.004
H24 -0.026 0.004 -0.002
H25 0.011 -0.007 0.006
H26 0.015 -0.001 0.007
H27 0.008 -0.032 0.008

CS/C(C[S@@](C)=O)=N/O:

Positions:
C1 292.7 -108.5 -38.7
S2 216.2 43.1 19.8
C3 54.6 -13.1 55.9
C4 -38.7 92.0 106.5
S5 -100.0 202.9 -25.5
C6 -197.5 80.0 -112.6
O7 -196.0 293.2 41.5
N8 25.8 -136.5 36.6
O9 -108.6 -163.9 69.7
H10 395.7 -82.6 -61.7
H11 289.4 -184.7 38.6
H12 237.1 -148.2 -136.8
H13 -125.8 48.9 155.3
H14 12.6 159.5 174.8
H15 -272.7 41.0 -44.4
H16 -132.7 0.4 -148.8
H17 -244.2 131.8 -195.9
H18 -112.9 -258.9 56.5

Forces:
C1 -1.909 -1.205 -3.261
S2 -0.017 -0.129 -0.060
C3 0.000 0.067 0.019
C4 -0.023 -0.038 -0.016
S5 0.013 -0.051 -0.022
C6 0.004 -0.002 0.019
O7 -0.026 0.035 0.024
N8 -0.036 -0.045 0.013
O9 0.022 0.012 -0.019
H10 -0.021 -0.020 -0.134
H11 -0.094 -0.059 -0.116
H12 2.039 1.387 3.559
H13 0.013 0.017 -0.006
H14 0.016 0.013 0.015
H15 0.019 0.007 -0.025
H16 -0.005 0.006 0.002
H17 -0.004 -0.004 0.003
H18 0.010 0.011 0.007

N#C/C=C/c1ccc(C(F)(F)F)cc1:

Positions:
N1 195.1 -338.2 -417.0
C2 143.4 -259.3 -349.5
C3 79.2 -161.6 -267.9
C4 99.3 -157.4 -135.3
C5 39.5 -61.4 -42.4
C6 -56.7 32.4 -81.5
C7 -109.1 122.1 10.2
C8 -65.8 119.2 142.5
C9 -124.9 213.2 243.3
F10 -34.2 252.3 333.4
F11 -225.1 155.8 311.3
F12 -174.6 323.2 186.0
C13 29.1 26.1 183.2
C14 80.9 -63.5 91.0
H15 1.8 -77.6 -329.5
H16 166.4 -230.2 -91.5
H17 -91.7 35.7 -183.7
H18 -183.1 194.5 -20.7
H19 62.5 24.4 285.9
H20 155.1 -135.7 122.2

Forces:
N1 -0.038 0.057 0.065
C2 -0.186 0.190 -0.154
C3 -3.551 3.835 -2.893
C4 -0.301 0.350 -0.181
C5 -0.054 0.050 -0.026
C6 0.004 -0.009 0.055
C7 0.009 -0.001 -0.002
C8 0.010 -0.043 -0.012
C9 -0.010 0.029 -0.026
F10 -0.010 0.002 0.021
F11 0.014 0.002 -0.003
F12 0.010 -0.020 0.018
C13 -0.048 0.067 0.015
C14 0.054 -0.048 0.001
H15 4.055 -4.401 3.134
H16 0.035 -0.057 -0.057
H17 0.004 0.006 0.035
H18 0.018 -0.016 0.010
H19 0.003 -0.007 0.000
H20 -0.017 0.016 -0.001